Calculated conformers (gas phase, atoms numbered as in the SMILES, hydrogens last, from a machine-learned potential, ±0.4 kJ/mol)

C=Cc1cccc2cc(S)[nH]c12

| conformer | shape | energy above the lowest (kJ/mol) |
| --- | --- | --- |
| 1 | C1-C2-C3-C4 -153°; C8-C9-S10-H20 -100° | 0.00 |
| 2 | C1-C2-C3-C4 -29°; C8-C9-S10-H20 100° | 2.39 |

C=Cc1cccc2cc([N+](=O)[O-])[nH]c12

| conformer | shape | energy above the lowest (kJ/mol) |
| --- | --- | --- |
| 1 | C1-C2-C3-C4 -153°; C8-C9-N10-O11 -179° | 0.00 |
| 2 | C1-C2-C3-C4 29°; C8-C9-N10-O11 0° | 2.30 |

CC(=O)Nc1cc2cccc(C(F)(F)F)c2[nH]1

| conformer | shape | energy above the lowest (kJ/mol) |
| --- | --- | --- |
| 1 | C1-C2-N4-C5 179°; C2-N4-C5-C6 -180°; C10-C11-C12-F13 -176°; hydrogen bond N17-H···O3 2.01 Å | 0.00 |
| 2 | C1-C2-N4-C5 -178°; C2-N4-C5-C6 -1°; C10-C11-C12-F13 179° | 18.53 |
| 3 | C1-C2-N4-C5 0°; C2-N4-C5-C6 -3°; C10-C11-C12-F13 -18° | 23.83 |
| 4 | C1-C2-N4-C5 0°; C2-N4-C5-C6 180°; C10-C11-C12-F13 60° | 28.70 |